## Conformers, computed (gas phase, atoms numbered as in the SMILES, hydrogens last, from a machine-learned potential, ±0.004 eV)

### CC(C)(C)CC(=O)/C=C\Oc1ccccc1

conformer	shape	energy above the lowest (eV)
1	C1-C2-C5-C6 -178°; C2-C5-C6-O7 -83°; C5-C6-C8-C9 4°; C8-C9-O10-C11 -157°; C9-O10-C11-C12 -148°	0.000
2	C1-C2-C5-C6 61°; C2-C5-C6-O7 2°; C5-C6-C8-C9 -1°; C8-C9-O10-C11 161°; C9-O10-C11-C12 145°	0.009
3	C1-C2-C5-C6 -67°; C2-C5-C6-O7 80°; C5-C6-C8-C9 -2°; C8-C9-O10-C11 -161°; C9-O10-C11-C12 -147°	0.011

### CC(C)C[C@H](C)c1cc(NN)c2ccccc2c1

conformer	shape	energy above the lowest (eV)
1	C1-C2-C4-C5 61°; C2-C4-C5-C6 -179°; C4-C5-C7-C8 -121°; C8-C9-N10-N11 -17°; C9-N10-N11-H34 -36°	0.000
2	C1-C2-C4-C5 180°; C2-C4-C5-C6 -58°; C4-C5-C7-C8 68°; C8-C9-N10-N11 18°; C9-N10-N11-H34 35°	0.019
3	C1-C2-C4-C5 179°; C2-C4-C5-C6 -58°; C4-C5-C7-C8 -76°; C8-C9-N10-N11 -17°; C9-N10-N11-H34 -35°	0.027
4	C1-C2-C4-C5 -76°; C2-C4-C5-C6 -173°; C4-C5-C7-C8 59°; C8-C9-N10-N11 -17°; C9-N10-N11-H34 82°	0.056
5	C1-C2-C4-C5 63°; C2-C4-C5-C6 51°; C4-C5-C7-C8 -61°; C8-C9-N10-N11 -17°; C9-N10-N11-H34 82°	0.100

### CC(C)c1cc([C@H]2CO2)[nH]n1

conformer	shape	energy above the lowest (eV)
1	C1-C2-C4-C5 50°; C5-C6-C7-C8 120°	0.000
2	C1-C2-C4-C5 106°; C5-C6-C7-C8 120°	0.013
3	C1-C2-C4-C5 -77°; C5-C6-C7-C8 -50°	0.085
4	C1-C2-C4-C5 -138°; C5-C6-C7-C8 -46°	0.098

### C#CCCC(=O)C(=O)CC(N)=O

conformer	shape	energy above the lowest (eV)
1	C2-C3-C4-C5 180°; C3-C4-C5-O6 -1°; C4-C5-C7-O8 -34°; C5-C7-C9-C10 -64°; C7-C9-C10-N11 180°	0.000
2	C2-C3-C4-C5 -72°; C3-C4-C5-O6 -12°; C4-C5-C7-O8 -31°; C5-C7-C9-C10 -61°; C7-C9-C10-N11 170°	0.018
3	C2-C3-C4-C5 71°; C3-C4-C5-O6 11°; C4-C5-C7-O8 29°; C5-C7-C9-C10 59°; C7-C9-C10-N11 -166°	0.019
4	C2-C3-C4-C5 179°; C3-C4-C5-O6 -113°; C4-C5-C7-O8 25°; C5-C7-C9-C10 59°; C7-C9-C10-N11 -162°	0.029

### CS(=O)(=O)CNC(=O)[C@H](N)Cc1ccccc1

conformer	shape	energy above the lowest (eV)
1	C1-S2-C5-N6 65°; S2-C5-N6-C7 -103°; C5-N6-C7-O8 0°; N6-C7-C9-N10 -18°; C7-C9-N10-H25 157°	0.000
2	C1-S2-C5-N6 -70°; S2-C5-N6-C7 96°; C5-N6-C7-O8 2°; N6-C7-C9-N10 20°; C7-C9-N10-H25 79°	0.040
3	C1-S2-C5-N6 -65°; S2-C5-N6-C7 96°; C5-N6-C7-O8 3°; N6-C7-C9-N10 -10°; C7-C9-N10-H25 -84°	0.079
4	C1-S2-C5-N6 72°; S2-C5-N6-C7 -96°; C5-N6-C7-O8 -5°; N6-C7-C9-N10 -169°; C7-C9-N10-H25 -55°	0.198
5	C1-S2-C5-N6 -66°; S2-C5-N6-C7 96°; C5-N6-C7-O8 4°; N6-C7-C9-N10 -38°; C7-C9-N10-H25 168°	0.199

### O=C(Nc1[nH]ccc1[N+](=O)[O-])c1nccnn1

conformer	shape	energy above the lowest (eV)
1	O1-C2-N3-C4 0°; C2-N3-C4-N5 0°; C7-C8-N9-O10 0°; O1-C2-C12-N13 0°; hydrogen bond N3-H···O11 2.09 Å; hydrogen bond N5-H···O1 2.01 Å	0.000
2	O1-C2-N3-C4 0°; C2-N3-C4-N5 0°; C7-C8-N9-O10 0°; O1-C2-C12-N13 -180°; hydrogen bond N3-H···O11 2.08 Å; hydrogen bond N5-H···O1 2.02 Å	0.023